## Reaction thermochemistry, calculated (isolated molecules, 298.15 K, ±0.6 kcal/mol)

| reaction | heat of reaction (kcal/mol) |
| --- | --- |
| S=C(NCl)NC1CCC1 + [H][H] (hydrogen) -> CCC(C)NC(=S)NCl | -35.6 |
| S=C(NCl)NC1CCC1 + ClCl (chlorine) -> S=C(NCl)NC1(Cl)CCC1 + Cl (hydrogen chloride) | -29.5 |
| N#Cc1cc(Br)no1 + O[N+](=O)[O-] (nitric acid) -> N#Cc1onc(Br)c1[N+](=O)[O-] + O (water) | -16.2 |
| N#Cc1cc(Br)no1 + O (water) -> NC(=O)c1cc(Br)no1 | -24.4 |
| CSc1ccc2cccc(C#N)c2c1 + C (methane) -> C#N (hydrogen cyanide) + CSc1ccc2cccc(C)c2c1 | 11.4 |
| CSc1ccc2cccc(C#N)c2c1 + ClCl (chlorine) -> N#Cc1cccc2ccc(SCCl)cc12 + Cl (hydrogen chloride) | -24.4 |
| N#Cc1c[nH]c(C#N)n1 + O (water) -> N#Cc1nc(C(N)=O)c[nH]1 | -24.9 |
| N#Cc1c[nH]c(C#N)n1 + O (water) -> N#Cc1c[nH]c(C(N)=O)n1 | -29.5 |